# Conformers (computed, gas phase, atoms numbered as in the SMILES, hydrogens last, from a machine-learned potential, ±0.004 eV)

## COC(=O)c1coc(C(N)=O)n1

conformer: shape | ΔE (eV)
1: C1-O2-C3-O4 0°; O2-C3-C5-C6 179°; O7-C8-C9-N10 -179°; C8-C9-N10-H17 -1° | 0.000
2: C1-O2-C3-O4 0°; O2-C3-C5-C6 0°; O7-C8-C9-N10 179°; C8-C9-N10-H17 1° | 0.008
3: C1-O2-C3-O4 0°; O2-C3-C5-C6 179°; O7-C8-C9-N10 0°; C8-C9-N10-H17 -2° | 0.162
4: C1-O2-C3-O4 0°; O2-C3-C5-C6 -1°; O7-C8-C9-N10 -2°; C8-C9-N10-H17 178° | 0.200

18
COC(=O)c1coc(C(N)=O)n1 conformer 1, 0.000 eV
C 3.27 0.47 -1.40
O 2.03 0.20 -0.75
C 0.98 0.81 -1.31
O 1.03 1.52 -2.28
C -0.28 0.50 -0.60
C -1.51 0.98 -0.93
O -2.41 0.48 -0.06
C -1.67 -0.29 0.77
C -2.37 -1.00 1.88
N -1.52 -1.71 2.65
O -3.57 -0.92 2.03
N -0.41 -0.32 0.51
H 4.02 -0.07 -0.84
H 3.48 1.54 -1.39
H 3.24 0.13 -2.43
H -1.86 1.63 -1.71
H -0.54 -1.73 2.44
H -1.90 -2.24 3.42

18
COC(=O)c1coc(C(N)=O)n1 conformer 2, 0.008 eV
C -3.63 -1.05 0.76
O -2.21 -1.00 0.87
C -1.62 -0.18 -0.02
O -2.20 0.45 -0.86
C -0.16 -0.18 0.18
C 0.57 -0.85 1.10
O 1.88 -0.54 0.91
C 1.87 0.32 -0.12
C 3.18 0.87 -0.59
N 3.03 1.71 -1.64
O 4.22 0.58 -0.05
N 0.70 0.58 -0.61
H -3.92 -1.42 -0.23
H -3.96 -1.74 1.53
H -4.06 -0.07 0.91
H 0.33 -1.54 1.88
H 2.12 1.90 -2.01
H 3.85 2.15 -2.02

18
COC(=O)c1coc(C(N)=O)n1 conformer 3, 0.162 eV
C -1.38 0.68 -3.54
O -0.83 0.68 -2.22
C -0.77 -0.53 -1.65
O -1.14 -1.55 -2.17
C -0.20 -0.48 -0.30
C -0.04 -1.56 0.51
O 0.52 -1.12 1.67
C 0.66 0.22 1.49
C 1.26 1.02 2.61
N 1.60 0.27 3.69
O 1.42 2.21 2.51
N 0.26 0.65 0.35
H -1.35 1.72 -3.86
H -2.40 0.31 -3.53
H -0.78 0.06 -4.20
H -0.25 -2.61 0.42
H 1.42 -0.71 3.73
H 1.99 0.75 4.48

18
COC(=O)c1coc(C(N)=O)n1 conformer 4, 0.200 eV
C -1.30 3.49 1.33
O -0.53 2.30 1.08
C -1.12 1.45 0.22
O -2.18 1.62 -0.30
C -0.26 0.26 0.01
C 0.96 0.01 0.55
O 1.38 -1.19 0.08
C 0.37 -1.60 -0.74
C 0.53 -2.92 -1.43
N 1.71 -3.54 -1.17
O -0.34 -3.36 -2.15
N -0.62 -0.78 -0.82
H -1.47 4.03 0.41
H -0.71 4.07 2.02
H -2.26 3.22 1.77
H 1.60 0.53 1.23
H 1.86 -4.44 -1.57
H 2.38 -3.15 -0.53

## COC(=O)c1coc(CN)n1

1: C1-O2-C3-O4 0°; O2-C3-C5-C6 -180°; O7-C8-C9-N10 180°; C8-C9-N10-H18 58° | 0.000
2: C1-O2-C3-O4 0°; O2-C3-C5-C6 0°; O7-C8-C9-N10 180°; C8-C9-N10-H18 58° | 0.015
3: C1-O2-C3-O4 0°; O2-C3-C5-C6 -1°; O7-C8-C9-N10 -71°; C8-C9-N10-H18 59° | 0.041
4: C1-O2-C3-O4 -1°; O2-C3-C5-C6 180°; O7-C8-C9-N10 -120°; C8-C9-N10-H18 -173° | 0.077

19
COC(=O)c1coc(CN)n1 conformer 1, 0.000 eV
C -1.36 2.63 -2.25
O -0.95 1.57 -1.39
C 0.33 1.62 -1.03
O 1.11 2.48 -1.38
C 0.71 0.51 -0.14
C 1.94 0.32 0.39
O 1.90 -0.80 1.16
C 0.61 -1.24 1.05
C 0.24 -2.48 1.80
N -1.14 -2.88 1.64
N -0.14 -0.50 0.30
H -2.41 2.47 -2.44
H -0.79 2.61 -3.18
H -1.20 3.59 -1.77
H 2.88 0.85 0.32
H 0.45 -2.32 2.86
H 0.89 -3.29 1.47
H -1.34 -3.03 0.66
H -1.75 -2.12 1.93

19
COC(=O)c1coc(CN)n1 conformer 2, 0.015 eV
C 2.12 0.77 3.31
O 1.85 0.43 1.94
C 0.54 0.41 1.63
O -0.34 0.65 2.40
C 0.36 0.05 0.21
C 1.30 -0.23 -0.71
O 0.67 -0.52 -1.88
C -0.65 -0.39 -1.59
C -1.63 -0.64 -2.70
N -3.02 -0.48 -2.32
N -0.90 -0.06 -0.37
H 1.72 1.75 3.54
H 3.19 0.75 3.41
H 1.66 0.04 3.97
H 2.38 -0.27 -0.70
H -1.40 0.04 -3.52
H -1.47 -1.64 -3.09
H -3.17 0.45 -1.96
H -3.22 -1.10 -1.55

19
COC(=O)c1coc(CN)n1 conformer 3, 0.041 eV
C 2.62 1.67 -2.60
O 2.06 0.89 -1.54
C 0.78 1.19 -1.25
O 0.14 2.04 -1.81
C 0.29 0.34 -0.15
C 0.95 -0.65 0.50
O 0.11 -1.17 1.43
C -1.05 -0.45 1.29
C -2.20 -0.84 2.15
N -2.82 -2.11 1.80
N -0.99 0.45 0.37
H 2.58 2.73 -2.35
H 2.06 1.51 -3.52
H 3.64 1.34 -2.70
H 1.93 -1.06 0.43
H -1.87 -0.88 3.18
H -2.94 -0.05 2.06
H -2.14 -2.86 1.86
H -3.15 -2.09 0.85

19
COC(=O)c1coc(CN)n1 conformer 4, 0.077 eV
C 0.32 1.06 -3.63
O 0.06 0.68 -2.27
C 1.12 0.75 -1.47
O 2.23 1.10 -1.82
C 0.81 0.37 -0.08
C 1.69 0.35 0.94
O 1.03 -0.06 2.05
C -0.24 -0.27 1.63
C -1.24 -0.76 2.62
N -1.77 -2.04 2.16
N -0.43 -0.04 0.38
H -0.62 0.95 -4.14
H 0.66 2.09 -3.67
H 1.08 0.41 -4.06
H 2.74 0.58 1.03
H -2.00 0.02 2.74
H -0.75 -0.90 3.58
H -2.54 -2.33 2.76
H -2.15 -1.93 1.23

## COC(=O)c1coc(F)n1

1: C1-O2-C3-O4 0°; O2-C3-C5-C6 -180° | 0.000
2: C1-O2-C3-O4 0°; O2-C3-C5-C6 0° | 0.024
3: C1-O2-C3-O4 173°; O2-C3-C5-C6 173° | 0.337

14
COC(=O)c1coc(F)n1 conformer 1, 0.000 eV
C -2.69 -0.49 -0.62
O -1.50 -0.05 0.06
C -0.37 -0.33 -0.58
O -0.30 -0.91 -1.64
C 0.82 0.13 0.16
C 2.09 -0.02 -0.26
O 2.91 0.54 0.70
C 2.04 0.98 1.61
F 2.58 1.57 2.64
N 0.80 0.79 1.39
H -2.67 -1.57 -0.75
H -2.75 -0.02 -1.60
H -3.51 -0.18 0.01
H 2.56 -0.45 -1.12

14
COC(=O)c1coc(F)n1 conformer 2, 0.024 eV
C 0.80 1.97 -1.76
O 0.57 1.17 -0.59
C -0.14 0.05 -0.82
O -0.56 -0.28 -1.90
C -0.32 -0.70 0.43
C 0.12 -0.39 1.67
O -0.29 -1.38 2.52
C -0.95 -2.22 1.71
F -1.44 -3.26 2.29
N -1.03 -1.91 0.47
H -0.15 2.29 -2.19
H 1.35 1.40 -2.50
H 1.37 2.82 -1.42
H 0.68 0.42 2.09

14
COC(=O)c1coc(F)n1 conformer 3, 0.337 eV
C 0.99 2.03 0.14
O 1.82 0.89 0.42
C 1.40 -0.37 0.30
O 2.18 -1.28 0.42
C -0.03 -0.69 0.02
C -0.44 -1.95 -0.24
O -1.80 -1.92 -0.41
C -2.10 -0.63 -0.23
F -3.36 -0.33 -0.34
N -1.14 0.17 0.02
H 0.54 1.95 -0.84
H 1.67 2.87 0.17
H 0.22 2.13 0.89
H 0.05 -2.89 -0.32

## COC(=O)c1coc(N(C)C)n1

1: C1-O2-C3-O4 0°; O2-C3-C5-C6 -178°; O7-C8-N9-C10 -28° | 0.000
2: C1-O2-C3-O4 0°; O2-C3-C5-C6 0°; O7-C8-N9-C10 27° | 0.013

## COC(=O)c1coc(OC(C)=O)n1

1: C1-O2-C3-O4 0°; O2-C3-C5-C6 -179°; O7-C8-O9-C10 -82°; C8-O9-C10-C11 -179° | 0.000
2: C1-O2-C3-O4 0°; O2-C3-C5-C6 1°; O7-C8-O9-C10 -83°; C8-O9-C10-C11 -178° | 0.021

## COC(=O)c1coc(OC)n1

1: C1-O2-C3-O4 0°; O2-C3-C5-C6 179°; O7-C8-O9-C10 179° | 0.000
2: C1-O2-C3-O4 0°; O2-C3-C5-C6 0°; O7-C8-O9-C10 -180° | 0.010
3: C1-O2-C3-O4 0°; O2-C3-C5-C6 -179°; O7-C8-O9-C10 0° | 0.159
4: C1-O2-C3-O4 0°; O2-C3-C5-C6 0°; O7-C8-O9-C10 0° | 0.185

18
COC(=O)c1coc(OC)n1 conformer 1, 0.000 eV
C -1.73 2.05 -2.25
O -1.11 1.14 -1.34
C 0.12 1.50 -0.97
O 0.69 2.49 -1.36
C 0.72 0.54 -0.03
C 1.96 0.65 0.50
O 2.16 -0.42 1.33
C 1.01 -1.11 1.24
O 0.97 -2.20 1.97
C -0.27 -2.91 1.88
N 0.10 -0.61 0.47
H -1.81 3.03 -1.81
H -1.15 2.11 -3.17
H -2.71 1.63 -2.45
H 2.76 1.36 0.40
H -0.16 -3.77 2.52
H -1.09 -2.28 2.22
H -0.45 -3.21 0.85

18
COC(=O)c1coc(OC)n1 conformer 2, 0.010 eV
C 3.64 -0.32 -1.09
O 2.29 -0.74 -0.87
C 1.50 0.22 -0.33
O 1.88 1.32 -0.06
C 0.14 -0.29 -0.13
C -0.34 -1.53 -0.41
O -1.67 -1.55 -0.06
C -1.89 -0.30 0.41
O -3.12 -0.09 0.82
C -3.34 1.24 1.30
N -0.88 0.50 0.41
H 3.67 0.53 -1.77
H 4.11 -0.05 -0.15
H 4.14 -1.18 -1.53
H 0.08 -2.42 -0.81
H -3.15 1.96 0.51
H -2.68 1.44 2.14
H -4.38 1.27 1.61

18
COC(=O)c1coc(OC)n1 conformer 3, 0.159 eV
C 3.66 1.37 -0.40
O 2.45 0.70 -0.05
C 1.38 1.11 -0.73
O 1.40 1.96 -1.58
C 0.15 0.39 -0.34
C -1.07 0.60 -0.89
O -1.94 -0.26 -0.27
C -1.17 -0.92 0.62
O -1.74 -1.84 1.38
C -3.15 -2.03 1.20
N 0.07 -0.60 0.64
H 3.88 1.21 -1.46
H 3.57 2.43 -0.22
H 4.43 0.93 0.22
H -1.45 1.24 -1.65
H -3.69 -1.12 1.42
H -3.41 -2.81 1.91
H -3.36 -2.36 0.19

18
COC(=O)c1coc(OC)n1 conformer 4, 0.185 eV
C 0.35 2.78 -2.79
O 0.18 2.04 -1.58
C 0.24 0.71 -1.74
O 0.42 0.16 -2.79
C 0.07 0.03 -0.44
C -0.13 0.59 0.77
O -0.24 -0.42 1.68
C -0.10 -1.54 0.93
O -0.16 -2.71 1.54
C -0.38 -2.69 2.96
N 0.08 -1.36 -0.33
H 0.26 3.83 -2.51
H 1.33 2.58 -3.23
H -0.42 2.51 -3.51
H -0.21 1.60 1.13
H -0.39 -3.73 3.26
H 0.43 -2.16 3.46
H -1.33 -2.22 3.19